**Calculated electron affinities of radicals (isolated molecules, 298.15 K, ±0.4 kcal/mol)**

radical	anion	electron affinity (kcal/mol)
CN(C)C1CC[N]C1	CN(C)C1CC[N-]C1	15.9
NC[CH]S(=O)(=O)O	NC[CH-]S(=O)(=O)O	51.3
NCCS([O])(=O)=O	NCCS(=O)(=O)[O-]	107.4